Computed geometry (gas phase, Å, at the energy minimum)

**CS(=O)(=O)[C@H]1C[C@H]1/C=C/C#N, C7H9NO2S**

Rotational constants (GHz): 1.848, 0.547, 0.480

20
CS(=O)(=O)[C@H]1C[C@H]1/C=C/C#N
C -2.2061 -0.0530 -0.8085
S -1.3872 1.3812 -0.1891
O -1.3224 1.2720 1.2405
O -1.9797 2.5329 -0.7976
C 0.2464 1.2378 -0.8244
C 1.3767 1.6447 0.0680
C 1.2308 0.1961 -0.3134
C 0.8584 -0.8022 0.6996
C 1.2491 -2.0808 0.6155
C 0.8882 -3.0466 1.6044
N 0.5990 -3.8468 2.3905
H -2.1787 -0.0341 -1.8946
H -1.7233 -0.9420 -0.4116
H -3.2327 0.0142 -0.4556
H 0.2935 1.4897 -1.8740
H 1.1079 1.8995 1.0826
H 2.1777 2.2155 -0.3736
H 1.8973 -0.1682 -1.0836
H 0.2496 -0.4744 1.5321
H 1.8556 -2.4357 -0.2069

**CS(=O)(=O)[C@H]1C[C@@H]1/C=C/C#N, C7H9NO2S**

Rotational constants (GHz): 2.529, 0.403, 0.383

20
CS(=O)(=O)[C@H]1C[C@@H]1/C=C/C#N
C 1.9009 1.3286 -1.4450
S 0.2123 1.1914 -1.9364
O -0.2255 2.4750 -2.3930
O 0.0840 0.0381 -2.7804
C -0.6163 0.8320 -0.4319
C -1.8544 -0.0013 -0.5256
C -0.6030 -0.6001 0.0587
C -0.5096 -0.8278 1.5036
C 0.1728 -1.8433 2.0474
C 0.2407 -2.0293 3.4618
N 0.3075 -2.1872 4.6076
H 2.4619 1.5356 -2.3532
H 2.2226 0.3893 -1.0042
H 1.9996 2.1531 -0.7444
H -0.5789 1.6377 0.2876
H -2.1391 -0.3507 -1.5061
H -2.6584 0.2555 0.1470
H -0.0866 -1.3028 -0.5813
H -1.0280 -0.1307 2.1529
H 0.6978 -2.5632 1.4349

**CS(=O)(=O)[C@H]1C[C@@H]1/C=C\C#N, C7H9NO2S**

Rotational constants (GHz): 1.582, 0.756, 0.595

20
CS(=O)(=O)[C@H]1C[C@@H]1/C=C\C#N
C -0.2277 -1.9086 -1.5600
S 0.3625 -0.2912 -1.9325
O -0.6982 0.4479 -2.5593
O 1.6324 -0.4137 -2.5826
C 0.6317 0.4266 -0.3516
C 0.5509 1.9251 -0.2832
C -0.5295 1.0834 0.3392
C -0.6835 1.0402 1.8091
C -0.4047 0.0061 2.6134
C 0.0712 -1.2532 2.1312
N 0.4475 -2.2814 1.7520
H 0.5109 -2.4273 -0.9552
H -0.3595 -2.4028 -2.5198
H -1.1746 -1.8305 -1.0341
H 1.3944 -0.0777 0.2227
H 1.2631 2.4047 0.3707
H 0.2993 2.4515 -1.1910
H -1.4561 1.0843 -0.2228
H -1.0771 1.9365 2.2733
H -0.5528 0.0800 3.6806

**O=C(O)CCCS, C4H8O2S**

Rotational constants (GHz): 4.030, 1.085, 1.027

15
O=C(O)CCCS
O -0.7232 -0.3437 -2.0546
C 0.3600 0.0247 -1.6785
O 1.2119 0.6965 -2.4788
C 0.9428 -0.1988 -0.3112
C -0.0530 -0.8192 0.6536
C -1.1850 0.1195 1.0500
S -0.6446 1.6052 1.9435
H 0.7681 0.7862 -3.3315
H 1.8169 -0.8390 -0.4401
H 1.3134 0.7563 0.0618
H -0.4915 -1.7064 0.1941
H 0.4770 -1.1431 1.5504
H -1.6947 0.4930 0.1634
H -1.9234 -0.4018 1.6543
H -0.1746 0.9706 3.0236

**CC(=O)Cc1cccc(/C=C\C#N)c1, C12H11NO**

Rotational constants (GHz): 0.931, 0.536, 0.364

25
CC(=O)Cc1cccc(/C=C\C#N)c1
C -0.8035 -1.5894 2.4280
C -0.9433 -0.1086 2.6465
O -0.5920 0.4404 3.6668
C -1.5314 0.6973 1.4947
C -0.4457 0.9941 0.4920
C 0.4717 2.0183 0.7340
C 1.4891 2.2768 -0.1756
C 1.6113 1.5037 -1.3228
C 0.7257 0.4495 -1.5639
C 0.9284 -0.3627 -2.7636
C 0.5578 -1.6368 -2.9841
C -0.1030 -2.4667 -2.0287
N -0.6316 -3.1620 -1.2662
C -0.3115 0.2185 -0.6538
H -0.2276 -2.0333 3.2336
H -0.3339 -1.7953 1.4658
H -1.7965 -2.0403 2.3955
H -2.3314 0.1320 1.0164
H -1.9353 1.6189 1.9083
H 0.3802 2.6115 1.6341
H 2.1869 3.0809 0.0087
H 2.4033 1.7055 -2.0316
H 1.4789 0.1182 -3.5632
H 0.7876 -2.1082 -3.9282
H -1.0341 -0.5623 -0.8426

**O=C(O)c1ccncc1O, C6H5NO3**

Rotational constants (GHz): 2.415, 1.225, 0.813

15
O=C(O)c1ccncc1O
O 0.3544 1.8549 1.8177
C 0.9086 1.2004 0.9539
O 2.2106 1.3450 0.6852
C 0.2316 0.1952 0.1239
C 0.8998 -0.5334 -0.8665
C 0.1977 -1.4631 -1.6047
N -1.1105 -1.7082 -1.4173
C -1.7465 -1.0214 -0.4834
C -1.1298 -0.0518 0.3228
O -1.8837 0.5765 1.2336
H 2.5403 2.0222 1.2897
H 1.9505 -0.3632 -1.0438
H 0.6859 -2.0415 -2.3759
H -2.7998 -1.2215 -0.3359
H -1.3090 1.2099 1.7007